# Calculated reaction enthalpies from bond strengths (isolated molecules, 298.15 K, bond dissociation enthalpies in kcal/mol, ±0.4 kcal/mol)

FC(F)Cl + ClCl (chlorine) -> FC(F)(Cl)Cl + Cl (hydrogen chloride)
Broken: C-H in FC(F)Cl 101.7, Cl-Cl in ClCl (chlorine) 57.8
Formed: C-Cl in FC(F)(Cl)Cl 81.1, H-Cl in Cl (hydrogen chloride) 103.0
ΔH = 159.5 - 184.1 = -24.6 kcal/mol

FC([SiH3])Cl + Cl (hydrogen chloride) -> [SiH3]C(Cl)Cl + F (hydrogen fluoride)
Broken: C-F in FC([SiH3])Cl 102.6, Cl-H in Cl (hydrogen chloride) 103.0
Formed: C-Cl in [SiH3]C(Cl)Cl 74.5, F-H in F (hydrogen fluoride) 136.3
ΔH = 205.6 - 210.8 = -5.2 kcal/mol